Relaxed molecules, calculated positions (bohr). Atoms in the order of the SMILES, hydrogens last

C1: at (-0.753, 2.714, 3.028)
N2: at (-0.675, 3.010, 0.295)
C3: at (-1.953, 5.303, -0.495)
C4: at (-1.342, 0.895, -1.137)
C5: at (-0.449, -1.483, -0.964)
C6: at (-1.611, -3.466, -2.618)
O7: at (-3.025, -5.276, -1.199)
C8: at (1.618, -2.342, 0.735)
C9: at (3.957, -0.766, 1.059)
C10: at (4.070, -3.148, -0.479)
H11: at (0.149, 4.342, 3.905)
H12: at (0.254, 1.025, 3.596)
H13: at (-2.707, 2.594, 3.716)
H14: at (-1.736, 5.562, -2.522)
H15: at (-1.104, 6.917, 0.453)
H16: at (-3.979, 5.273, -0.040)
H17: at (-2.715, 1.279, -2.616)
H18: at (-2.806, -2.585, -4.056)
H19: at (-0.154, -4.569, -3.567)
H20: at (-4.210, -4.345, -0.191)
H21: at (1.048, -3.476, 2.342)
H22: at (4.004, 1.013, 0.060)
H23: at (4.867, -0.761, 2.885)
H24: at (5.038, -4.762, 0.304)
H25: at (4.210, -2.950, -2.507)

Bonds of each atom but hydrogen, with their lengths:
C1: N2 2.750, H11 2.057, H12 2.047, H13 2.075
N2: C1 2.750, C3 2.741, C4 2.640
C3: N2 2.741, H14 2.055, H15 2.055, H16 2.077
C4: N2 2.640, C5 2.546, H17 2.054
C5: C4 2.546, C6 2.832, C8 2.810
C6: C5 2.832, O7 2.700, H18 2.067, H19 2.059
O7: C6 2.700, H20 1.813
C8: C5 2.810, C9 2.839, C10 2.852, H21 2.048
C9: C8 2.839, C10 2.838, H22 2.041, H23 2.040
C10: C8 2.852, C9 2.838, H24 2.038, H25 2.042

Double bond: C4=C5

SMILES: CN(C)/C=C(/CO)C1CC1

O1: at (5.339, 3.438, 1.711)
B2: at (4.744, 0.966, 1.248)
O3: at (5.296, -0.744, 3.092)
C4: at (3.521, 0.037, -1.302)
C5: at (2.395, -2.627, -1.275)
C6: at (0.247, -2.888, 0.625)
Cl7: at (-0.925, -6.086, 0.497)
C8: at (-1.870, -1.050, 0.191)
C9: at (-3.333, -1.147, -2.002)
C10: at (-5.219, 0.622, -2.435)
C11: at (-5.615, 2.494, -0.649)
F12: at (-7.440, 4.207, -1.062)
C13: at (-4.207, 2.650, 1.542)
C14: at (-2.329, 0.852, 1.948)
H15: at (4.879, 4.551, 0.362)
H16: at (6.101, 0.036, 4.518)
H17: at (5.008, 0.096, -2.741)
H18: at (2.099, 1.398, -1.935)
H19: at (3.845, -4.007, -0.791)
H20: at (1.677, -3.119, -3.144)
H21: at (0.977, -2.666, 2.531)
H22: at (-3.018, -2.640, -3.361)
H23: at (-6.379, 0.565, -4.114)
H24: at (-4.585, 4.133, 2.892)
H25: at (-1.212, 0.935, 3.660)

Bonds of each atom but hydrogen, with their lengths:
O1: B2 2.584, H15 1.808
B2: O1 2.584, O3 2.575, C4 2.977
O3: B2 2.575, H16 1.814
C4: B2 2.977, C5 2.892, H17 2.070, H18 2.068
C5: C4 2.892, C6 2.880, H19 2.059, H20 2.062
C6: C5 2.880, Cl7 3.408, C8 2.837, H21 2.053
Cl7: C6 3.408
C8: C6 2.837, C9 2.638, C14 2.630
C9: C8 2.638, C10 2.622, H22 2.043
C10: C9 2.622, C11 2.617, H23 2.042
C11: C10 2.617, F12 2.537, C13 2.609
F12: C11 2.537
C13: C11 2.609, C14 2.631, H24 2.041
C14: C8 2.630, C13 2.631, H25 2.046

Aromatic bonds: C8:C9, C8:C14, C9:C10, C10:C11, C11:C13, C13:C14

SMILES: OB(O)CC[C@H](Cl)c1ccc(F)cc1

O1: at (2.506, 0.835, 3.503)
C2: at (2.268, -0.776, 1.915)
C3: at (3.855, -3.145, 1.733)
Cl4: at (6.155, -3.305, 4.135)
C5: at (0.241, -0.557, -0.154)
O6: at (0.069, -2.242, -1.704)
C7: at (-1.361, 1.710, -0.112)
C8: at (-2.211, 2.701, -2.666)
C9: at (-4.056, 1.375, -1.031)
H10: at (4.783, -3.201, -0.099)
H11: at (2.633, -4.792, 1.855)
H12: at (-0.994, 3.045, 1.379)
H13: at (-2.339, 4.727, -2.851)
H14: at (-1.494, 1.684, -4.282)
H15: at (-4.573, -0.527, -1.554)
H16: at (-5.480, 2.468, -0.068)

Bonds of each atom but hydrogen, with their lengths:
O1: C2 2.275
C2: O1 2.275, C3 2.857, C5 2.905
C3: C2 2.857, Cl4 3.329, H10 2.054, H11 2.054
Cl4: C3 3.329
C5: C2 2.905, O6 2.296, C7 2.776
O6: C5 2.296
C7: C5 2.776, C8 2.868, C9 2.867, H12 2.035
C8: C7 2.868, C9 2.799, H13 2.038, H14 2.040
C9: C7 2.867, C8 2.799, H15 2.039, H16 2.037

Double bonds: O1=C2, C5=O6

SMILES: O=C(CCl)C(=O)C1CC1

N1: at (-4.171, 4.994, -0.141)
C2: at (-4.341, 2.813, -0.171)
C3: at (-4.566, 0.020, -0.197)
N4: at (-4.138, -1.110, -2.637)
C5: at (-7.280, -0.542, 0.643)
O6: at (-8.820, -1.486, -0.727)
C7: at (-2.751, -1.095, 1.802)
C8: at (-0.025, -0.649, 1.146)
C9: at (1.290, -2.385, -0.344)
C10: at (3.785, -1.942, -1.016)
C11: at (4.986, 0.250, -0.199)
C12: at (7.708, 0.665, -0.871)
F13: at (8.203, -0.056, -3.243)
F14: at (9.251, -0.670, 0.633)
F15: at (8.383, 3.086, -0.659)
C16: at (3.703, 1.989, 1.291)
C17: at (1.205, 1.535, 1.955)
H18: at (-2.653, -0.309, -3.530)
H19: at (-5.704, -0.948, -3.724)
H20: at (-7.717, -0.005, 2.609)
H21: at (-3.187, -0.262, 3.637)
H22: at (-3.146, -3.114, 1.884)
H23: at (0.344, -4.080, -0.983)
H24: at (4.794, -3.286, -2.177)
H25: at (4.644, 3.686, 1.919)
H26: at (0.204, 2.900, 3.101)

Bonds of each atom but hydrogen, with their lengths:
N1: C2 2.188
C2: N1 2.188, C3 2.802
C3: C2 2.802, N4 2.723, C5 2.896, C7 2.921
N4: C3 2.723, H18 1.909, H19 1.913
C5: C3 2.896, O6 2.267, H20 2.084
O6: C5 2.267
C7: C3 2.921, C8 2.839, H21 2.062, H22 2.059
C8: C7 2.839, C9 2.639, C17 2.634
C9: C8 2.639, C10 2.622, H23 2.044
C10: C9 2.622, C11 2.630, H24 2.043
C11: C10 2.630, C12 2.834, C16 2.625
C12: C11 2.834, F13 2.528, F14 2.535, F15 2.522
F13: C12 2.528
F14: C12 2.535
F15: C12 2.522
C16: C11 2.625, C17 2.624, H25 2.040
C17: C8 2.634, C16 2.624, H26 2.044

Double bond: C5=O6
Triple bond: N1#C2
Aromatic bonds: C8:C9, C8:C17, C9:C10, C10:C11, C11:C16, C16:C17

SMILES: N#C[C@](N)(C=O)Cc1ccc(C(F)(F)F)cc1

C1: at (-0.041, -7.416, 5.568)
C2: at (-1.776, -6.201, 4.735)
C3: at (-3.849, -4.715, 3.677)
C4: at (-2.943, -2.340, 2.433)
C5: at (-0.863, -2.005, 0.778)
C6: at (-0.951, 0.493, 0.179)
C7: at (0.601, 2.111, -1.426)
C8: at (0.079, 4.690, -1.639)
C9: at (1.562, 6.208, -3.184)
C10: at (3.572, 5.173, -4.522)
C11: at (4.100, 2.604, -4.311)
C12: at (2.625, 1.080, -2.773)
O13: at (-2.917, 1.586, 1.371)
N14: at (-4.172, -0.228, 2.808)
H15: at (1.480, -8.485, 6.323)
H16: at (-5.192, -4.208, 5.152)
H17: at (-4.862, -5.862, 2.294)
H18: at (0.480, -3.407, 0.181)
H19: at (-1.485, 5.487, -0.599)
H20: at (1.143, 8.199, -3.345)
H21: at (4.719, 6.357, -5.727)
H22: at (5.658, 1.789, -5.350)
H23: at (3.036, -0.916, -2.619)

Bonds of each atom but hydrogen, with their lengths:
C1: C2 2.276, H15 2.007
C2: C1 2.276, C3 2.761
C3: C2 2.761, C4 2.830, H16 2.058, H17 2.063
C4: C3 2.830, C5 2.679, N14 2.472
C5: C4 2.679, C6 2.570, H18 2.031
C6: C5 2.570, C7 2.757, O13 2.546
C7: C6 2.757, C8 2.640, C12 2.641
C8: C7 2.640, C9 2.625, H19 2.040
C9: C8 2.625, C10 2.627, H20 2.041
C10: C9 2.627, C11 2.631, H21 2.042
C11: C10 2.631, C12 2.620, H22 2.042
C12: C7 2.641, C11 2.620, H23 2.044
O13: C6 2.546, N14 2.633
N14: C4 2.472, O13 2.633

Triple bond: C1#C2
Aromatic bonds: C4:C5, C4:N14, C5:C6, C6:O13, C7:C8, C7:C12, C8:C9, C9:C10, C10:C11, C11:C12, O13:N14

SMILES: C#CCc1cc(-c2ccccc2)on1

C1: at (3.223, 2.623, 0.505)
C2: at (0.836, 1.779, 1.870)
C3: at (1.461, 0.254, 4.246)
C4: at (-0.805, 0.275, 0.149)
C5: at (-0.498, -0.719, -2.197)
C6: at (-2.826, -1.952, -2.602)
N7: at (-3.539, -3.360, -4.850)
O8: at (-1.924, -3.467, -6.504)
O9: at (-5.629, -4.307, -4.925)
N10: at (-4.416, -1.755, -0.730)
O11: at (-3.128, -0.332, 1.033)
H12: at (2.790, 3.756, -1.156)
H13: at (4.335, 0.992, -0.088)
H14: at (4.389, 3.752, 1.770)
H15: at (-0.250, 3.444, 2.432)
H16: at (2.585, 1.398, 5.536)
H17: at (2.552, -1.422, 3.752)
H18: at (-0.244, -0.346, 5.221)
H19: at (1.089, -0.614, -3.453)

Bonds of each atom but hydrogen, with their lengths:
C1: C2 2.876, H12 2.057, H13 2.061, H14 2.058
C2: C1 2.876, C3 2.892, C4 2.814, H15 2.066
C3: C2 2.892, H16 2.058, H17 2.060, H18 2.054
C4: C2 2.814, C5 2.566, O11 2.559
C5: C4 2.566, C6 2.665, H19 2.027
C6: C5 2.665, N7 2.747, N10 2.464
N7: C6 2.747, O8 2.314, O9 2.296
O8: N7 2.314
O9: N7 2.296
N10: C6 2.464, O11 2.606
O11: C4 2.559, N10 2.606

Double bond: N7=O8
Aromatic bonds: C4:C5, C4:O11, C5:C6, C6:N10, N10:O11

SMILES: CC(C)c1cc([N+](=O)[O-])no1

C1: at (7.432, -4.966, 0.621)
S2: at (4.276, -6.210, 0.385)
C3: at (2.971, -4.062, -1.950)
C4: at (0.247, -4.857, -2.495)
C5: at (-1.288, -3.765, -0.288)
C6: at (0.256, -1.485, 0.735)
C7: at (-1.172, 0.975, 0.793)
C8: at (-1.305, 2.424, 2.983)
C9: at (-2.611, 4.709, 3.023)
C10: at (-3.827, 5.613, 0.875)
C11: at (-5.300, 8.041, 0.929)
C12: at (-3.689, 4.166, -1.326)
C13: at (-2.385, 1.891, -1.366)
C14: at (2.624, -1.374, -0.963)
H15: at (8.362, -5.000, -1.212)
H16: at (7.436, -3.054, 1.373)
H17: at (8.461, -6.187, 1.915)
H18: at (4.172, -4.149, -3.622)
H19: at (0.031, -6.894, -2.709)
H20: at (-0.327, -3.976, -4.271)
H21: at (-3.174, -3.196, -0.877)
H22: at (-1.508, -5.173, 1.196)
H23: at (0.860, -1.915, 2.659)
H24: at (-0.381, 1.758, 4.683)
H25: at (-2.683, 5.799, 4.753)
H26: at (-5.227, 8.993, -0.892)
H27: at (-4.563, 9.324, 2.359)
H28: at (-7.283, 7.686, 1.371)
H29: at (-4.611, 4.833, -3.027)
H30: at (-2.313, 0.808, -3.104)
H31: at (4.264, -0.625, 0.026)
H32: at (2.259, -0.137, -2.578)

Bonds of each atom but hydrogen, with their lengths:
C1: S2 3.401, H15 2.056, H16 2.055, H17 2.055
S2: C1 3.401, C3 3.431
C3: S2 3.431, C4 2.890, C14 2.884, H18 2.060
C4: C3 2.890, C5 2.902, H19 2.060, H20 2.064
C5: C4 2.902, C6 2.937, H21 2.056, H22 2.057
C6: C5 2.937, C7 2.845, C14 2.916, H23 2.062
C7: C6 2.845, C8 2.629, C13 2.640
C8: C7 2.629, C9 2.632, H24 2.046
C9: C8 2.632, C10 2.629, H25 2.046
C10: C9 2.629, C11 2.840, C12 2.638
C11: C10 2.840, H26 2.056, H27 2.058, H28 2.062
C12: C10 2.638, C13 2.623, H29 2.047
C13: C7 2.640, C12 2.623, H30 2.049
C14: C3 2.884, C6 2.916, H31 2.056, H32 2.067

Aromatic bonds: C7:C8, C7:C13, C8:C9, C9:C10, C10:C12, C12:C13

SMILES: CS[C@H]1CC[C@H](c2ccc(C)cc2)C1

C1: at (4.772, 2.265, -4.566)
S2: at (2.975, -0.522, -3.804)
C3: at (1.210, 0.646, -1.112)
O4: at (-0.443, 2.589, -1.798)
C5: at (3.049, 1.602, 0.767)
N6: at (4.508, 2.364, 2.208)
C7: at (-0.303, -1.625, -0.077)
N8: at (-2.486, -0.741, 1.336)
C9: at (-4.523, -2.590, 1.276)
C10: at (-1.850, -0.096, 3.942)
H11: at (3.508, 3.833, -4.959)
H12: at (5.843, 1.803, -6.259)
H13: at (6.068, 2.738, -3.044)
H14: at (-1.985, 2.201, -0.861)
H15: at (-0.986, -2.667, -1.717)
H16: at (0.938, -2.865, 1.022)
H17: at (-5.055, -2.976, -0.671)
H18: at (-3.988, -4.375, 2.188)
H19: at (-6.157, -1.826, 2.262)
H20: at (-0.405, 1.363, 3.993)
H21: at (-3.530, 0.621, 4.885)
H22: at (-1.154, -1.746, 4.989)

Bonds of each atom but hydrogen, with their lengths:
C1: S2 3.403, H11 2.052, H12 2.056, H13 2.054
S2: C1 3.403, C3 3.424
C3: S2 3.424, O4 2.642, C5 2.798, C7 2.919
O4: C3 2.642, H14 1.846
C5: C3 2.798, N6 2.188
N6: C5 2.188
C7: C3 2.919, N8 2.747, H15 2.060, H16 2.070
N8: C7 2.747, C9 2.752, C10 2.759
C9: N8 2.752, H17 2.055, H18 2.075, H19 2.056
C10: N8 2.759, H20 2.054, H21 2.056, H22 2.074

Triple bond: C5#N6

SMILES: CS[C@](O)(C#N)CN(C)C